Reaction thermochemistry, computed (gas phase, 298.15 K, from a machine-learned potential, ±0.02 eV)

| reaction | ΔH (eV) | Gibbs energy of reaction (eV) |
| --- | --- | --- |
| Cc1csc(C=O)n1 + hydroxylamine, NO -> Cc1csc(C=NO)n1 + water, O | -0.594 | -0.520 |
| ClCC1C=CNC=C1 + hydrogen bromide, Br -> ClCC1C=CNCC1Br | -0.474 | 0.017 |
| Fc1ccc(Br)o1 + chlorine, ClCl -> Fc1oc(Br)cc1Cl + hydrogen chloride, Cl | -1.025 | -1.010 |